**Calculated conformers of O=C(O)Cc1cccc(P(=O)(O)O)c1 (isolated molecules, atoms numbered as in the SMILES, hydrogens last, ±0.1 kcal/mol)**

conformer	shape	relative energy (kcal/mol)
1	O1-C2-O3-H15 -1°; O1-C2-C4-C5 -15°; C2-C4-C5-C6 65°; C8-C9-P10-O11 -176°; C9-P10-O12-H21 179°	0.00
2	O1-C2-O3-H15 0°; O1-C2-C4-C5 18°; C2-C4-C5-C6 -67°; C8-C9-P10-O11 177°; C9-P10-O12-H21 100°	0.01
3	O1-C2-O3-H15 -2°; O1-C2-C4-C5 93°; C2-C4-C5-C6 -77°; C8-C9-P10-O11 -6°; C9-P10-O12-H21 103°	0.10
4	O1-C2-O3-H15 0°; O1-C2-C4-C5 8°; C2-C4-C5-C6 -73°; C8-C9-P10-O11 3°; C9-P10-O12-H21 177°	0.16
5	O1-C2-O3-H15 1°; O1-C2-C4-C5 -104°; C2-C4-C5-C6 -92°; C8-C9-P10-O11 -4°; C9-P10-O12-H21 102°	0.25